A relaxed molecule, calculated positions (Å). Atoms in no particular order

atom x y z
C1 -0.297 -1.104 1.775
H2 1.979 -1.189 -0.697
H3 -2.119 1.577 0.533
H4 -0.289 0.653 -1.611
H5 -1.041 -1.438 2.497
H6 2.045 -1.416 -3.229
H7 0.359 -0.860 -3.306
C8 1.097 -1.378 -2.700
C9 0.553 0.856 0.418
Cl10 0.552 -3.088 -2.564
C11 -0.534 0.352 1.402
C12 0.458 0.242 -0.940
O13 0.222 3.011 -0.622
C14 0.471 2.363 0.364
H15 1.522 0.614 0.867
H16 -2.683 0.286 1.595
H17 -0.436 0.959 2.309
H18 0.633 2.864 1.337
C19 1.226 -0.767 -1.353
H20 -2.101 -0.098 -0.021
C21 -1.939 0.548 0.843
H22 -0.369 -1.742 0.894
H23 0.690 -1.245 2.216

Bonds of each atom but hydrogen, with their lengths:
C1: H5 1.089, C11 1.522, H22 1.090, H23 1.090
C8: H6 1.086, H7 1.086, Cl10 1.800, C19 1.485
C9: C11 1.550, C12 1.493, C14 1.510, H15 1.095
Cl10: C8 1.800
C11: C1 1.522, C9 1.550, H17 1.096, C21 1.525
C12: H4 1.085, C9 1.493, C19 1.334
O13: C14 1.206
C14: C9 1.510, O13 1.206, H18 1.106
C19: H2 1.084, C8 1.485, C12 1.334
C21: H3 1.090, C11 1.525, H16 1.090, H20 1.091

Double bonds: C12=C19, O13=C14

C9 [C@H]: H15, C14, C12 anticlockwise seen from C11
C12=C19 E: C9 and C8 on opposite sides

SMILES: CC(C)[C@H](C=O)/C=C/CCl

Atoms in the order of the SMILES: C1, C11, C21, C9, C14, O13, C12, C19, C8, Cl10